Computed electron affinities of radicals (isolated molecules, 298.15 K, machine-learned potential, ±2 kJ/mol)

radical	anion	electron affinity (kJ/mol)
CCC1[CH]C(=O)N(C)C1	CCC1[CH-]C(=O)N(C)C1	143.1
CCC1[CH]C(=O)N(CC)C1	CCC1[CH-]C(=O)N(CC)C1	146.9
CCC1[CH]C(=O)N(C(C)(C)C)C1	CCC1[CH-]C(=O)N(C(C)(C)C)C1	148.6
CCC1[CH]C(=O)N(C2CC2)C1	CCC1[CH-]C(=O)N(C2CC2)C1	153.1
CCC1[CH]C(=O)N(CO)C1	CCC1[CH-]C(=O)N(CO)C1	179.0
CCC1[CH]C(=O)N(Cl)C1	CCC1[CH-]C(=O)N(Cl)C1	198.4
CCC1[CH]C(=O)N(F)C1	CCC1[CH-]C(=O)N(F)C1	203.8
CCC1[CH]C(=O)N(C(F)(F)F)C1	CCC1[CH-]C(=O)N(C(F)(F)F)C1	207.6
CCC1CC(=O)N(C[O])C1	CCC1CC(=O)N(C[O-])C1	236.1